## Bond lengths and angles, computed (gas phase, atoms numbered as in the SMILES, hydrogens last)

### NC1(S(N)(=O)=O)CCCCCC1

{"bond": "N1-C2", "length_angstrom": 1.443}
{"bond": "C2-S3", "length_angstrom": 1.830}
{"bond": "S3-N4", "length_angstrom": 1.656}
{"bond": "S3=O5", "length_angstrom": 1.434}
{"bond": "S3=O6", "length_angstrom": 1.433}
{"bond": "C2-C7", "length_angstrom": 1.536}
{"bond": "C7-C8", "length_angstrom": 1.529}
{"bond": "C8-C9", "length_angstrom": 1.527}
{"bond": "C9-C10", "length_angstrom": 1.524}
{"bond": "C10-C11", "length_angstrom": 1.527}
{"bond": "C11-C12", "length_angstrom": 1.531}
{"bond": "C12-C2", "length_angstrom": 1.528}

{"angle": "N1-C2-S3", "value_degrees": 109.3}
{"angle": "N1-C2-C7", "value_degrees": 108.5}
{"angle": "N1-C2-C12", "value_degrees": 109.6}
{"angle": "S3-C2-C7", "value_degrees": 105.9}
{"angle": "S3-C2-C12", "value_degrees": 108.2}
{"angle": "C7-C2-C12", "value_degrees": 115.2}
{"angle": "C2-S3-N4", "value_degrees": 102.6}
{"angle": "C2-S3-O5", "value_degrees": 107.8}
{"angle": "C2-S3-O6", "value_degrees": 109.6}
{"angle": "N4-S3-O5", "value_degrees": 106.2}
{"angle": "N4-S3-O6", "value_degrees": 108.3}
{"angle": "O5-S3-O6", "value_degrees": 120.8}
{"angle": "C2-C7-C8", "value_degrees": 117.1}
{"angle": "C7-C8-C9", "value_degrees": 113.1}

### NC[C@H](CC(=O)O)[C@H]1CO1

{"bond": "N1-C2", "length_angstrom": 1.460}
{"bond": "C2-C3", "length_angstrom": 1.525}
{"bond": "C3-C4", "length_angstrom": 1.525}
{"bond": "C4-C5", "length_angstrom": 1.504}
{"bond": "C5=O6", "length_angstrom": 1.205}
{"bond": "C5-O7", "length_angstrom": 1.346}
{"bond": "C3-C8", "length_angstrom": 1.502}
{"bond": "C8-C9", "length_angstrom": 1.460}
{"bond": "C9-O10", "length_angstrom": 1.432}
{"bond": "O10-C8", "length_angstrom": 1.428}

{"angle": "N1-C2-C3", "value_degrees": 110.6}
{"angle": "C2-C3-C4", "value_degrees": 111.4}
{"angle": "C2-C3-C8", "value_degrees": 109.7}
{"angle": "C4-C3-C8", "value_degrees": 110.3}
{"angle": "C3-C4-C5", "value_degrees": 112.5}
{"angle": "C4-C5-O6", "value_degrees": 125.5}
{"angle": "C4-C5-O7", "value_degrees": 111.9}
{"angle": "O6-C5-O7", "value_degrees": 122.5}
{"angle": "C3-C8-C9", "value_degrees": 121.5}
{"angle": "C3-C8-O10", "value_degrees": 116.3}
{"angle": "C9-C8-O10", "value_degrees": 59.4}
{"angle": "C8-C9-O10", "value_degrees": 59.2}
{"angle": "C9-O10-C8", "value_degrees": 61.4}

### NC[C@H](CC(=O)O)[C@@H]1CO1

{"bond": "N1-C2", "length_angstrom": 1.462}
{"bond": "C2-C3", "length_angstrom": 1.527}
{"bond": "C3-C4", "length_angstrom": 1.526}
{"bond": "C4-C5", "length_angstrom": 1.502}
{"bond": "C5=O6", "length_angstrom": 1.205}
{"bond": "C5-O7", "length_angstrom": 1.349}
{"bond": "C3-C8", "length_angstrom": 1.505}
{"bond": "C8-C9", "length_angstrom": 1.461}
{"bond": "C9-O10", "length_angstrom": 1.431}
{"bond": "O10-C8", "length_angstrom": 1.433}

{"angle": "N1-C2-C3", "value_degrees": 110.3}
{"angle": "C2-C3-C4", "value_degrees": 113.3}
{"angle": "C2-C3-C8", "value_degrees": 110.8}
{"angle": "C4-C3-C8", "value_degrees": 111.7}
{"angle": "C3-C4-C5", "value_degrees": 115.2}
{"angle": "C4-C5-O6", "value_degrees": 127.0}
{"angle": "C4-C5-O7", "value_degrees": 111.0}
{"angle": "O6-C5-O7", "value_degrees": 122.0}
{"angle": "C3-C8-C9", "value_degrees": 121.1}
{"angle": "C3-C8-O10", "value_degrees": 115.1}
{"angle": "C9-C8-O10", "value_degrees": 59.2}
{"angle": "C8-C9-O10", "value_degrees": 59.4}
{"angle": "C9-O10-C8", "value_degrees": 61.3}

### CC(=O)/C=C/C=C\C(=O)O

{"bond": "C1-C2", "length_angstrom": 1.507}
{"bond": "C2=O3", "length_angstrom": 1.217}
{"bond": "C2-C4", "length_angstrom": 1.480}
{"bond": "C4=C5", "length_angstrom": 1.345}
{"bond": "C5-C6", "length_angstrom": 1.449}
{"bond": "C6=C7", "length_angstrom": 1.346}
{"bond": "C7-C8", "length_angstrom": 1.475}
{"bond": "C8=O9", "length_angstrom": 1.207}
{"bond": "C8-O10", "length_angstrom": 1.349}

{"angle": "C1-C2-O3", "value_degrees": 121.6}
{"angle": "C1-C2-C4", "value_degrees": 119.1}
{"angle": "O3-C2-C4", "value_degrees": 119.3}
{"angle": "C2-C4-C5", "value_degrees": 124.1}
{"angle": "C4-C5-C6", "value_degrees": 121.1}
{"angle": "C5-C6-C7", "value_degrees": 126.9}
{"angle": "C6-C7-C8", "value_degrees": 124.8}
{"angle": "C7-C8-O9", "value_degrees": 127.4}
{"angle": "C7-C8-O10", "value_degrees": 110.5}
{"angle": "O9-C8-O10", "value_degrees": 122.1}

### CC(=O)/C=C\C=C/C(=O)O

{"bond": "C1-C2", "length_angstrom": 1.507}
{"bond": "C2=O3", "length_angstrom": 1.216}
{"bond": "C2-C4", "length_angstrom": 1.487}
{"bond": "C4=C5", "length_angstrom": 1.349}
{"bond": "C5-C6", "length_angstrom": 1.452}
{"bond": "C6=C7", "length_angstrom": 1.347}
{"bond": "C7-C8", "length_angstrom": 1.476}
{"bond": "C8=O9", "length_angstrom": 1.207}
{"bond": "C8-O10", "length_angstrom": 1.351}

{"angle": "C1-C2-O3", "value_degrees": 121.4}
{"angle": "C1-C2-C4", "value_degrees": 114.9}
{"angle": "O3-C2-C4", "value_degrees": 123.7}
{"angle": "C2-C4-C5", "value_degrees": 127.6}
{"angle": "C4-C5-C6", "value_degrees": 125.3}
{"angle": "C5-C6-C7", "value_degrees": 125.3}
{"angle": "C6-C7-C8", "value_degrees": 125.8}
{"angle": "C7-C8-O9", "value_degrees": 127.8}
{"angle": "C7-C8-O10", "value_degrees": 110.3}
{"angle": "O9-C8-O10", "value_degrees": 121.9}

### CC(=O)/C=C\C=C\C(=O)O

{"bond": "C1-C2", "length_angstrom": 1.507}
{"bond": "C2=O3", "length_angstrom": 1.215}
{"bond": "C2-C4", "length_angstrom": 1.487}
{"bond": "C4=C5", "length_angstrom": 1.347}
{"bond": "C5-C6", "length_angstrom": 1.450}
{"bond": "C6=C7", "length_angstrom": 1.343}
{"bond": "C7-C8", "length_angstrom": 1.472}
{"bond": "C8=O9", "length_angstrom": 1.207}
{"bond": "C8-O10", "length_angstrom": 1.348}

{"angle": "C1-C2-O3", "value_degrees": 121.6}
{"angle": "C1-C2-C4", "value_degrees": 115.1}
{"angle": "O3-C2-C4", "value_degrees": 123.3}
{"angle": "C2-C4-C5", "value_degrees": 126.5}
{"angle": "C4-C5-C6", "value_degrees": 127.0}
{"angle": "C5-C6-C7", "value_degrees": 120.5}
{"angle": "C6-C7-C8", "value_degrees": 123.8}
{"angle": "C7-C8-O9", "value_degrees": 123.7}
{"angle": "C7-C8-O10", "value_degrees": 113.6}
{"angle": "O9-C8-O10", "value_degrees": 122.7}